# Computed bonds broken and formed (gas phase, 298.15 K, bond dissociation enthalpies in kcal/mol, from a machine-learned potential, ±0.5 kcal/mol)

CCc1cc(Br)no1 + chlorine, ClCl -> hydrogen chloride, Cl + CC(Cl)c1cc(Br)no1; broken H-C in CCc1cc(Br)no1 86.9, Cl-Cl in chlorine, ClCl 57.8; formed H-Cl in hydrogen chloride, Cl 103.0, C-Cl in CC(Cl)c1cc(Br)no1 69.1; ΔH 144.7 - 172.1 = -27.4 kcal/mol

CCc1cc(CC)on1 + hydrogen sulfide, S -> CCc1cc(S)no1 + ethane, CC; broken C-C in CCc1cc(CC)on1 108.2, S-H in hydrogen sulfide, S 90.9; formed C-S in CCc1cc(S)no1 91.6, C-H in ethane, CC 101.0; ΔH 199.1 - 192.6 = 6.5 kcal/mol

CCc1cc(CN)no1 + chloromethane, CCl -> methane, C + CCc1onc(CN)c1Cl; broken H-C in CCc1cc(CN)no1 121.0, C-Cl in chloromethane, CCl 83.6; formed H-C in methane, C 104.7, C-Cl in CCc1onc(CN)c1Cl 102.1; ΔH 204.6 - 206.8 = -2.2 kcal/mol

CCc1cc(Cl)no1 + chlorine, ClCl -> ClCc1cc(Cl)no1 + chloromethane, CCl; broken C-C in CCc1cc(Cl)no1 78.1, Cl-Cl in chlorine, ClCl 57.8; formed C-Cl in ClCc1cc(Cl)no1 68.0, C-Cl in chloromethane, CCl 83.6; ΔH 135.9 - 151.6 = -15.7 kcal/mol

CCc1cc(NC(C)=O)no1 + hydrogen chloride, Cl -> CC(=O)Nc1cc(CCCl)on1 + hydrogen, [H][H]; broken C-H in CCc1cc(NC(C)=O)no1 102.4, Cl-H in hydrogen chloride, Cl 103.0; formed C-Cl in CC(=O)Nc1cc(CCCl)on1 84.8, H-H in hydrogen, [H][H] 104.1; ΔH 205.4 - 188.9 = 16.5 kcal/mol

CCc1cc(SC)no1 + hydrogen peroxide, OO -> ethanol, CCO + CSc1cc(O)on1; broken C-C in CCc1cc(SC)no1 111.1, O-O in hydrogen peroxide, OO 50.1; formed C-O in ethanol, CCO 93.9, C-O in CSc1cc(O)on1 118.6; ΔH 161.2 - 212.5 = -51.3 kcal/mol